Computed heats of reaction (isolated molecules, 298.15 K, ±0.03 eV)

reaction,reaction enthalpy (eV),Gibbs energy of reaction (eV)
C=CC(=O)COC(C)=O + hydrogen ([H][H]) → C=CC(O)COC(C)=O,-0.687,-0.285
C=CC(=O)COC(C)=O + water (O) → CC(=O)OCC(=O)C(C)O,-0.551,-0.061